Bond dissociation enthalpies (calculated, isolated molecules, 298.15 K, from a machine-learned potential, ±0.02 eV)

CCC(=O)CC#N:

bond: radicals formed; bond dissociation enthalpy (eV)
C-C: CC[C]=O + [CH2]C#N; 3.253
C-C: [CH3] + [CH2]C(=O)CC#N; 3.652
C-C: [CH2]C + N#CC[C]=O; 3.758
C-H: CCC(=O)[CH]C#N + [H]; 3.870
C-H: C[CH]C(=O)CC#N + [H]; 3.921
C-H: [CH2]CC(=O)CC#N + [H]; 4.418
C-C: [CH2]C(=O)CC + [C]#N; 4.899

CCC(=O)CC(=O)OC:

C-C: CC[C]=O + [CH2]C(=O)OC; 3.394
C-C: [CH3] + [CH2]C(=O)CC(=O)OC; 3.660
C-C: [CH2]C + COC(=O)C[C]=O; 3.673
C-C: [CH2]C(=O)CC + CO[C]=O; 3.741
C-O: CCC(=O)CC([O])=O + [CH3]; 3.841
C-H: C[CH]C(=O)CC(=O)OC + [H]; 3.952
C-H: CCC(=O)[CH]C(=O)OC + [H]; 4.006
C-H: [CH2]OC(=O)CC(=O)CC + [H]; 4.328
C-O: CCC(=O)C[C]=O + C[O]; 4.338
C-H: [CH2]CC(=O)CC(=O)OC + [H]; 4.416